Conformers, calculated (isolated molecules, atoms numbered as in the SMILES, hydrogens last, ±0.004 eV)

**COC(=O)c1c(N(C)[C@@H](C(C)=O)[C@@H](C)S)noc1NO**

| conformer | shape | relative energy (eV) |
| --- | --- | --- |
| 1 | C1-O2-C3-O4 -1°; O2-C3-C5-C6 -177°; C5-C6-N7-C8 169°; C6-N7-C9-C10 150°; N7-C9-C10-C11 -34° | 0.000 |
| 2 | C1-O2-C3-O4 1°; O2-C3-C5-C6 -171°; C5-C6-N7-C8 31°; C6-N7-C9-C10 137°; N7-C9-C10-C11 -85° | 0.054 |
| 3 | C1-O2-C3-O4 -2°; O2-C3-C5-C6 -5°; C5-C6-N7-C8 66°; C6-N7-C9-C10 51°; N7-C9-C10-C11 -144°; hydrogen bond N19-H···O4 2.09 Å | 0.135 |
| 4 | C1-O2-C3-O4 0°; O2-C3-C5-C6 14°; C5-C6-N7-C8 62°; C6-N7-C9-C10 -73°; N7-C9-C10-C11 112°; hydrogen bond O20-H···O4 1.82 Å | 0.156 |
| 5 | C1-O2-C3-O4 1°; O2-C3-C5-C6 178°; C5-C6-N7-C8 53°; C6-N7-C9-C10 -66°; N7-C9-C10-C11 114° | 0.160 |

**COC(=O)c1c(N(CCO)CC(C)C)cccc1S(N)(=O)=O**

| conformer | shape | relative energy (eV) |
| --- | --- | --- |
| 1 | C1-O2-C3-O4 -4°; O2-C3-C5-C6 58°; C5-C6-N7-C8 -145°; C6-N7-C8-C9 138°; N7-C8-C9-O10 -55°; hydrogen bond N20-H···O4 2.13 Å | 0.000 |
| 2 | C1-O2-C3-O4 4°; O2-C3-C5-C6 -115°; C5-C6-N7-C8 75°; C6-N7-C8-C9 -150°; N7-C8-C9-O10 60°; hydrogen bond O10-H···O4 2.22 Å | 0.001 |
| 3 | C1-O2-C3-O4 -5°; O2-C3-C5-C6 75°; C5-C6-N7-C8 -140°; C6-N7-C8-C9 63°; N7-C8-C9-O10 176°; hydrogen bond N20-H···O4 2.10 Å | 0.063 |
| 4 | C1-O2-C3-O4 -5°; O2-C3-C5-C6 66°; C5-C6-N7-C8 -153°; C6-N7-C8-C9 131°; N7-C8-C9-O10 176°; hydrogen bond N20-H···O4 2.05 Å | 0.123 |
| 5 | C1-O2-C3-O4 2°; O2-C3-C5-C6 -76°; C5-C6-N7-C8 97°; C6-N7-C8-C9 -160°; N7-C8-C9-O10 68°; hydrogen bond N20-H···O4 2.08 Å | 0.130 |

**COC(=O)c1c(N)c(CCO)c(C)c(SC)c1NC(C)=O**

| conformer | shape | relative energy (eV) |
| --- | --- | --- |
| 1 | C1-O2-C3-O4 -9°; O2-C3-C5-C6 139°; C5-C6-N7-H25 20°; C6-C8-C9-C10 90°; C8-C9-C10-O11 -62°; hydrogen bond N7-H···O4 1.92 Å; hydrogen bond N7-H···O11 2.20 Å | 0.000 |
| 2 | C1-O2-C3-O4 -9°; O2-C3-C5-C6 139°; C5-C6-N7-H25 164°; C6-C8-C9-C10 85°; C8-C9-C10-O11 -173°; hydrogen bond N7-H···O4 1.92 Å | 0.085 |
| 3 | C1-O2-C3-O4 -4°; O2-C3-C5-C6 146°; C5-C6-N7-H25 -146°; C6-C8-C9-C10 -89°; C8-C9-C10-O11 61°; hydrogen bond N7-H···O11 2.17 Å; hydrogen bond N7-H···O4 1.89 Å | 0.152 |
| 4 | C1-O2-C3-O4 -10°; O2-C3-C5-C6 138°; C5-C6-N7-H25 22°; C6-C8-C9-C10 81°; C8-C9-C10-O11 71°; hydrogen bond N7-H···O4 1.91 Å | 0.185 |
| 5 | C1-O2-C3-O4 1°; O2-C3-C5-C6 32°; C5-C6-N7-H25 -161°; C6-C8-C9-C10 82°; C8-C9-C10-O11 177°; hydrogen bond N18-H···O4 1.93 Å | 0.257 |